**Isomers (calculated, gas phase, 298.15 K)**

C13H9F4N5O (±1 kcal/mol)

isomer                                     enthalpy above the lowest of these (kcal/mol)
CC(=O)Nc1ccc(C(F)F)c(C(F)(F)C#Cn2cncn2)n1  55.5
Fc1ncnn1CNc1ccc2ccc(OC(F)(F)F)cc2n1        0.0

C4H6F2O2 (±0.18 kcal/mol)

isomer           enthalpy above the lowest of these (kcal/mol)
O/C=C(/O)CC(F)F  4.2
O/C=C(\O)CC(F)F  0.0

C7H13NO2 (±0.2 kcal/mol)

isomer                           enthalpy above the lowest of these (kcal/mol)
CC[C@@H]1CCC[C@@H]1[N+](=O)[O-]  0.5
CC[C@@H]1CCC[C@H]1[N+](=O)[O-]   0.0

C16H21F3N2O (±0.9 kcal/mol)

isomer                                                        enthalpy above the lowest of these (kcal/mol)
C#C[C@@H]1CCC[C@@H]1C(=O)N[C@@]12CC[C@@H]1NCC[C@@H]2C(F)(F)F  22.7
C=C/C(=C\C1CCNCC1)[C@@H]1O[C@@H](C#N)CC[C@@H]1C(F)(F)F        19.8
CN(Cc1cnccc1C(F)(F)F)[C@@H]1C[C@@H]2CCCO[C@@H]2C1             0.0